Isomers of C8H15NO3 (calculated, isolated molecules, 298.15 K, from a machine-learned potential, ±0.02 eV)

| isomer | ΔH relative to the lowest isomer listed (eV) |
| --- | --- |
| CC(C)CC(=O)N(C)CC(=O)O | 0.000 |
| CCCC(=O)N(C)COC(C)=O | 0.289 |
| COCN(C)C(=O)CCC(C)=O | 1.082 |
| COCC(=O)N(C)CCC(C)=O | 1.360 |
| COCCC(=O)N(C)C[C@H]1CO1 | 2.582 |
| COCCN(C)C(=O)C[C@H]1CO1 | 2.594 |